**Reaction thermochemistry (calculated, isolated molecules, 298.15 K, ±0.8 kcal/mol)**

reaction: reaction enthalpy (kcal/mol); ΔG (kcal/mol)
CN(C)C=NC(=O)Cc1ccncc1 + C = CC(=O)N=CN(C)C + Cc1ccncc1: 2.2; -1.4
N#CCCCC(N)=O + O = N + N#CCCCC(=O)O: 1.4; 1.7
NC(=O)CC(=O)c1cccc(C(F)(F)F)c1 + C = Cc1cccc(C(F)(F)F)c1 + NC(=O)CC=O: 9.5; 5.9